## Bond dissociation enthalpy by substituent, computed (gas phase, 298.15 K, machine-learned potential, ±0.02 eV)

| substituent | molecule | product | bond dissociation enthalpy (eV) |
| --- | --- | --- | --- |
| chloro | COP(=O)(OC)OCCCCCl | COP(=O)(OC)OC[CH]CCCl + [H] | 4.365 |
| trifluoromethyl | COP(=O)(OC)OCCCCC(F)(F)F | COP(=O)(OC)OC[CH]CCC(F)(F)F + [H] | 4.337 |
| cyano | COP(=O)(OC)OCCCCC#N | COP(=O)(OC)OC[CH]CCC#N + [H] | 4.334 |
| H | CCCCOP(=O)(OC)OC | CC[CH]COP(=O)(OC)OC + [H] | 4.335 |
| acetoxy | COP(=O)(OC)OCCCCOC(C)=O | COP(=O)(OC)OC[CH]CCOC(C)=O + [H] | 4.307 |
| acetyl | COP(=O)(OC)OCCCCC(C)=O | COP(=O)(OC)OC[CH]CCC(C)=O + [H] | 4.263 |
| mercapto | COP(=O)(OC)OCCCCS | COP(=O)(OC)OC[CH]CCS + [H] | 4.323 |

| substituent | molecule | product | bond dissociation enthalpy (eV) |
| --- | --- | --- | --- |
| fluoro | C=Cc1cccc(C(=O)CF)c1 | C=Cc1cc[c]c(C(=O)CF)c1 + [H] | 4.858 |
| acetyl | C=Cc1cccc(C(=O)CC(C)=O)c1 | C=Cc1cc[c]c(C(=O)CC(C)=O)c1 + [H] | 4.927 |
| amino | C=Cc1cccc(C(=O)CN)c1 | C=Cc1cc[c]c(C(=O)CN)c1 + [H] | 4.856 |
| aminomethyl | C=Cc1cccc(C(=O)CCN)c1 | C=Cc1cc[c]c(C(=O)CCN)c1 + [H] | 4.866 |
| methylsulfonyl | C=Cc1cccc(C(=O)CS(C)(=O)=O)c1 | C=Cc1cc[c]c(C(=O)CS(C)(=O)=O)c1 + [H] | 4.896 |
| cyano | C=Cc1cccc(C(=O)CC#N)c1 | C=Cc1cc[c]c(C(=O)CC#N)c1 + [H] | 4.886 |
| H | C=Cc1cccc(C(C)=O)c1 | C=Cc1cc[c]c(C(C)=O)c1 + [H] | 4.865 |
| chloro | C=Cc1cccc(C(=O)CCl)c1 | C=Cc1cc[c]c(C(=O)CCl)c1 + [H] | 4.880 |